Distorted molecules, calculated positions (Å), displacements from the relaxed shape (Å), forces (eV/Å, ±0.009) and work on the way back, half of force times distance (eV). Atoms in the order of the SMILES, hydrogens last

# CC#Cc1cccc(C(F)F)c1

atom x y z dx dy dz Fx Fy Fz work
C1 1.535 -3.255 2.563 0.003 -0.021 -0.008 -0.155 1.457 2.042 0.024
C2 0.958 -2.172 1.838 -0.014 -0.071 -0.005 0.437 -0.262 0.524 -0.005
C3 0.535 -1.228 1.251 0.026 -0.068 0.009 -1.011 2.218 -0.806 0.092
C4 -0.005 -0.052 0.628 0.034 -0.006 0.096 0.516 -0.397 -4.198 0.192
C5 -0.666 0.968 1.211 0.025 -0.014 -0.010 -1.185 1.666 0.942 0.031
C6 -1.232 2.096 0.525 -0.014 0.032 -0.004 2.083 -2.771 -2.998 0.053
C7 -1.117 2.209 -0.895 -0.010 0.074 -0.040 1.594 -4.491 3.991 0.254
C8 -0.479 1.102 -1.554 -0.022 -0.013 -0.009 -0.403 2.603 -0.574 0.010
C9 -0.360 1.173 -3.074 0.019 0.018 -0.031 -0.205 -1.433 -0.175 0.012
F10 -0.344 2.481 -3.479 0.015 0.042 0.008 0.260 -1.053 0.027 0.020
F11 0.827 0.516 -3.503 0.068 -0.042 -0.024 -1.744 1.263 0.428 0.091
C12 0.076 0.099 -0.844 0.004 0.070 0.015 1.440 -3.694 0.577 0.122
H13 2.270 -2.932 3.316 0.052 -0.040 -0.027 -0.420 0.138 -0.168 0.011
H14 2.042 -3.848 1.923 -0.036 0.042 0.027 1.562 -2.183 -2.041 0.102
H15 0.771 -3.810 3.043 0.027 0.002 -0.005 -0.638 -0.677 0.568 0.011
H16 -0.781 0.892 2.269 -0.004 -0.032 -0.027 -0.217 0.295 0.652 0.013
H17 -1.705 2.824 1.053 0.010 -0.032 -0.017 -1.204 1.901 1.479 0.049
H18 -1.480 3.014 -1.353 0.029 0.035 0.042 -1.355 2.941 -2.021 0.011
H19 -1.243 0.634 -3.570 -0.027 -0.022 -0.038 1.443 0.899 0.390 0.037
H20 0.576 -0.749 -1.463 -0.006 0.009 -0.068 -0.799 1.578 1.362 0.037

Sum of the work: 1.166 eV. Energy above the relaxed shape: 1.168 eV

# CC(=O)N[C@@H](Br)CCOC(F)(F)F

atom x y z dx dy dz Fx Fy Fz work
C1 -2.615 3.010 -0.747 0.000 0.000 0.000 -0.003 -0.013 0.007 0.000
C2 -2.024 1.628 -0.816 0.000 0.000 0.000 -0.059 -0.030 -0.039 0.000
O3 -2.584 0.675 -1.310 0.000 0.000 0.000 0.030 0.036 0.024 0.000
N4 -0.769 1.517 -0.246 0.000 0.000 0.000 0.032 -0.017 0.048 0.000
C5 0.002 0.346 -0.417 0.000 0.000 0.000 -0.002 0.056 -0.055 0.000
Br6 0.993 0.402 -2.148 0.000 0.000 0.000 0.004 -0.007 0.018 0.000
C7 0.992 0.158 0.715 0.000 0.000 0.000 -0.552 -0.541 0.044 0.000
C8 1.765 -1.135 0.649 0.000 0.000 0.000 0.079 -1.206 0.007 0.000
O9 0.858 -2.345 0.741 0.061 -0.149 -0.005 -3.935 12.259 0.307 1.034
C10 1.308 -3.432 0.705 0.000 0.000 0.000 3.263 -7.516 -0.249 0.000
F11 1.954 -3.683 -0.437 0.000 0.000 0.000 0.729 -0.784 -0.771 0.000
F12 0.319 -4.297 0.825 0.000 0.000 0.000 -0.373 -1.235 0.054 0.000
F13 2.184 -3.654 1.694 0.000 0.000 0.000 0.856 -0.765 0.604 0.000
H14 -3.650 2.966 -1.065 0.000 0.000 0.000 0.006 -0.002 0.006 0.000
H15 -2.554 3.410 0.264 0.000 0.000 0.000 -0.002 0.002 -0.005 0.000
H16 -2.064 3.676 -1.411 0.000 0.000 0.000 0.003 0.009 -0.012 0.000
H17 -0.279 2.369 -0.029 0.000 0.000 0.000 -0.001 0.001 -0.008 0.000
H18 -0.667 -0.497 -0.541 0.000 0.000 0.000 -0.020 -0.021 0.008 0.000
H19 0.424 0.188 1.647 0.000 0.000 0.000 -0.008 0.048 0.012 0.000
H20 1.703 0.986 0.724 0.000 0.000 0.000 0.095 -0.134 0.006 0.000
H21 2.458 -1.205 1.486 0.000 0.000 0.000 -0.081 -0.074 -0.033 0.000
H22 2.308 -1.227 -0.288 0.000 0.000 0.000 -0.060 -0.064 0.027 0.000

Sum of the work: 1.034 eV. Energy above the relaxed shape: 0.894 eV

# CC(=O)[C@@H]1NC(=O)[C@H]1CO

atom x y z dx dy dz Fx Fy Fz work
C1 -0.403 0.281 -2.621 0.000 0.000 0.000 -0.018 -0.020 0.019 0.000
C2 0.011 -0.798 -1.658 0.000 0.000 0.000 -0.069 0.048 0.022 0.000
O3 0.651 -1.768 -1.996 0.000 0.000 0.000 0.042 -0.041 -0.013 0.000
C4 -0.349 -0.625 -0.200 0.000 0.000 0.000 -0.033 0.087 -0.149 0.000
N5 -1.431 0.314 0.117 0.000 0.000 0.000 0.048 -0.009 -0.027 0.000
C6 -0.669 1.096 0.946 0.000 0.000 0.000 0.118 -0.129 0.449 0.000
O7 -0.938 1.977 1.719 0.000 0.000 0.000 0.011 -0.013 -0.091 0.000
C8 0.609 0.327 0.579 0.000 0.000 0.000 1.004 -0.980 0.036 0.000
C9 1.416 -0.354 1.732 0.084 -0.091 -0.039 -6.226 7.397 3.306 0.663
O10 0.435 -0.903 2.661 0.000 0.000 0.000 0.833 -0.932 -0.597 0.000
H11 0.122 0.146 -3.561 0.000 0.000 0.000 0.000 -0.001 -0.009 0.000
H12 -1.479 0.218 -2.791 0.000 0.000 0.000 0.017 0.006 0.004 0.000
H13 -0.210 1.269 -2.206 0.000 0.000 0.000 0.008 0.007 -0.010 0.000
H14 -0.441 -1.595 0.283 0.000 0.000 0.000 -0.007 -0.009 0.020 0.000
H15 -2.426 0.157 0.153 0.000 0.000 0.000 0.028 0.032 -0.006 0.000
H16 1.290 0.890 -0.061 0.000 0.000 0.000 -0.076 0.053 -0.096 0.000
H17 1.893 0.524 2.278 0.000 0.000 0.000 0.071 -1.288 -0.764 0.000
H18 2.035 -1.024 1.438 0.000 0.000 0.000 3.876 -4.509 -1.791 0.000
H19 -0.032 -0.222 3.151 0.000 0.000 0.000 0.377 0.301 -0.302 0.000

Sum of the work: 0.663 eV. Energy above the relaxed shape: 0.610 eV

# C[Si](C)(C)C[C@@H](N)c1ccc(F)cc1

atom x y z dx dy dz Fx Fy Fz work
C1 2.559 -2.238 1.050 -0.019 0.014 -0.048 1.014 -1.143 1.418 0.052
Si2 1.035 -1.411 0.449 0.014 0.025 -0.011 -0.854 -0.765 -0.062 0.015
C3 1.246 -1.092 -1.358 0.016 -0.019 0.002 -1.269 0.473 -0.190 0.015
C4 -0.433 -2.606 0.720 -0.004 -0.015 0.000 -0.442 1.541 -0.889 0.011
C5 0.819 0.142 1.458 0.041 0.003 -0.008 -2.376 -0.577 0.240 0.051
C6 -0.575 0.837 1.406 0.000 -0.011 0.020 1.189 1.558 -1.214 0.021
N7 -0.518 2.103 2.218 0.000 0.042 0.010 1.189 -1.647 -1.138 0.040
C8 -0.909 1.247 -0.038 0.017 0.011 -0.006 -1.472 -1.119 0.382 0.020
C9 -1.998 0.667 -0.731 -0.015 0.042 -0.032 -0.282 -1.419 1.653 0.054
C10 -2.291 0.952 -2.065 -0.018 0.018 -0.039 0.488 -0.328 1.262 0.032
C11 -1.474 1.855 -2.687 0.015 -0.018 -0.022 0.735 1.187 1.218 0.019
F12 -1.753 2.212 -3.921 0.003 0.031 0.025 -0.075 0.227 -1.326 0.013
C13 -0.441 2.548 -2.010 0.000 0.030 0.019 -1.621 -2.126 -0.094 0.033
C14 -0.170 2.190 -0.701 -0.002 -0.005 0.005 1.360 1.194 -0.040 0.004
H15 2.475 -2.496 2.157 -0.013 0.011 0.002 0.009 0.252 -1.252 0.000
H16 2.762 -3.205 0.524 -0.027 -0.033 -0.026 -0.137 0.821 0.333 0.016
H17 3.460 -1.604 0.980 0.019 -0.010 -0.007 -0.320 -0.225 -0.155 0.001
H18 1.473 -1.992 -1.902 0.005 -0.003 0.002 0.000 -0.444 -0.216 0.000
H19 0.346 -0.614 -1.792 0.017 0.029 0.006 0.343 -0.401 0.144 0.002
H20 2.034 -0.402 -1.531 -0.013 -0.034 -0.007 0.882 0.631 -0.115 0.016
H21 -1.380 -2.154 0.306 -0.029 0.021 -0.008 0.897 -0.484 0.374 0.020
H22 -0.587 -2.784 1.762 0.003 0.008 -0.019 -0.136 -0.146 0.777 0.008
H23 -0.275 -3.553 0.234 -0.022 -0.006 0.010 0.112 -0.391 -0.273 0.001
H24 0.970 -0.112 2.492 -0.001 0.004 -0.023 0.340 -0.231 0.634 0.008
H25 1.546 0.841 1.189 -0.012 -0.014 0.004 1.257 1.255 -0.426 0.017
H26 -1.348 0.172 1.724 -0.001 0.023 -0.006 -0.497 -0.599 0.411 0.008
H27 -0.261 1.840 3.146 0.013 0.019 -0.015 0.022 0.060 0.706 0.005
H28 -1.417 2.500 2.221 0.007 -0.013 -0.013 -1.267 0.660 0.220 0.010
H29 -2.615 -0.124 -0.163 -0.027 -0.016 0.019 0.904 1.382 -1.051 0.033
H30 -3.100 0.462 -2.548 -0.011 -0.002 0.007 -0.432 -0.129 -0.470 -0.001
H31 0.120 3.225 -2.564 -0.018 -0.029 0.002 0.900 1.167 -0.638 0.026
H32 0.663 2.684 -0.179 0.027 -0.009 0.005 -0.462 -0.234 -0.223 0.006

Sum of the work: 0.555 eV. Energy above the relaxed shape: 0.559 eV

# O=C(O)CC(=O)/C=C/[C@@H](O)OC(F)(F)F

atom x y z dx dy dz Fx Fy Fz work
O1 0.118 -2.998 -1.670 -0.011 -0.076 0.031 -2.866 1.051 -1.102 0.041
C2 -1.032 -2.737 -2.086 -0.027 0.024 -0.024 3.721 -2.368 0.190 0.081
O3 -1.498 -3.322 -3.231 0.008 -0.007 -0.049 0.836 0.444 0.230 0.004
C4 -2.045 -1.953 -1.367 0.000 -0.014 -0.018 -0.590 -1.008 -0.012 -0.007
C5 -1.586 -1.320 -0.131 -0.064 0.034 -0.078 0.177 -1.455 4.430 0.203
O6 -2.074 -1.670 0.967 -0.051 -0.012 -0.040 0.324 0.694 -1.940 -0.026
C7 -0.453 -0.393 -0.135 -0.044 -0.017 0.029 0.942 1.251 -0.052 0.032
C8 -0.005 0.237 0.994 -0.020 -0.044 0.079 1.969 0.835 -5.854 0.269
C9 1.114 1.307 0.951 -0.018 0.041 0.062 -1.668 -2.623 -3.148 0.136
O10 1.506 1.540 -0.359 0.014 -0.011 0.054 0.420 0.475 -1.498 0.040
O11 0.608 2.404 1.511 -0.028 -0.045 -0.051 0.785 4.476 3.124 0.191
C12 1.599 3.195 2.158 0.033 0.026 -0.040 -2.095 -1.533 2.756 0.110
F13 2.624 3.463 1.439 0.010 -0.002 0.035 0.895 0.557 -1.215 0.017
F14 1.024 4.340 2.612 -0.003 0.044 0.002 0.877 -2.089 -0.680 0.048
F15 2.157 2.461 3.272 0.082 -0.070 0.016 -1.596 1.606 -1.964 0.137
H16 -0.722 -3.772 -3.646 0.069 0.059 -0.070 -0.816 0.422 0.636 0.038
H17 -2.879 -2.649 -1.180 0.035 -0.088 -0.039 0.107 0.676 -0.048 0.027
H18 -2.305 -1.139 -1.968 0.054 -0.001 0.054 -1.041 1.035 -1.491 0.069
H19 0.004 -0.220 -1.128 -0.040 -0.015 0.001 -0.061 0.144 0.907 -0.001
H20 -0.424 0.118 1.878 0.019 0.022 -0.001 -1.959 -0.747 3.944 0.029
H21 1.934 0.941 1.411 -0.046 0.048 -0.059 2.572 -1.098 2.272 0.153
H22 2.306 2.105 -0.440 0.001 0.043 -0.037 -0.932 -0.744 0.516 0.026

Sum of the work: 1.618 eV. Energy above the relaxed shape: 1.587 eV